Isomers of C6H14N2OS, calculated (gas phase, 298.15 K, machine-learned potential, ±0.5 kcal/mol)

isomer                    ΔH relative to the lowest isomer listed (kcal/mol)
C/N=C(/CN(C)C)[S@@](C)=O  54.3
C[C@@]1(NO)CCCN[C@@H]1S   44.2
CCO[C@@]1(NN)CCSC1        35.2
CSN1CCN(CO)CC1            31.3
CO/C(CSC)=N/CCN           26.7
CN(C)CC(=O)N(C)CS         18.1
CSCC(=O)NCN(C)C           10.0
CC(C)(C)NC(=S)NCO         0.0